## Geometry of CC#C/C=N/OC(=O)COC(F)(F)F, C7H6F3NO3, computed (gas phase, Å, at the energy minimum)

Rotational constants (GHz): 1.368, 0.249, 0.221

20
CC#C/C=N/OC(=O)COC(F)(F)F C7H6F3NO3
C -2.6997 -3.8774 -1.6158
C -1.5980 -2.9251 -1.5816
C -0.6885 -2.1320 -1.5360
C 0.4027 -1.2245 -1.5562
N 0.5676 -0.4152 -0.5767
O 1.7109 0.3717 -0.8332
C 1.9441 1.2968 0.1486
O 2.8886 2.0121 0.0463
C 0.9582 1.3034 1.3048
O 1.3418 2.2893 2.2502
C 0.7021 3.4630 2.1379
F 1.2435 4.3117 2.9863
F 0.7693 3.9747 0.9079
F -0.6024 3.3516 2.4287
H -2.3763 -4.8432 -1.2324
H -3.5276 -3.5245 -1.0050
H -3.0540 -4.0140 -2.6353
H 1.0887 -1.2202 -2.3974
H -0.0564 1.4567 0.9456
H 0.9854 0.3450 1.8133